Reaction enthalpies from bond strengths, computed (gas phase, 298.15 K, bond dissociation enthalpies in kJ/mol, ±2 kJ/mol)

CSCC(O)Cc1ccccc1 + hydrogen, [H][H] → CSCCO + toluene, Cc1ccccc1; broken C-C in CSCC(O)Cc1ccccc1 309.7, H-H in hydrogen, [H][H] 435.4; formed C-H in CSCCO 390.9, C-H in toluene, Cc1ccccc1 374.7; ΔH 745.1 - 765.6 = -20.5 kJ/mol

N#CCC(O)CBr + hydrogen, [H][H] → CC(O)CC#N + hydrogen bromide, Br; broken C-Br in N#CCC(O)CBr 301.6, H-H in hydrogen, [H][H] 435.4; formed C-H in CC(O)CC#N 431.8, Br-H in hydrogen bromide, Br 364.7; ΔH 737.0 - 796.5 = -59.5 kJ/mol

N#CCC(O)CC(=O)O + hydrogen chloride, Cl → O=C(O)CC(O)Cl + acetonitrile, CC#N; broken C-C in N#CCC(O)CC(=O)O 336.8, Cl-H in hydrogen chloride, Cl 431.1; formed C-Cl in O=C(O)CC(O)Cl 347.3, C-H in acetonitrile, CC#N 403.1; ΔH 767.9 - 750.4 = 17.5 kJ/mol

N#CCC(O)CC(F)(F)F + bromine, BrBr → OC(Br)CC(F)(F)F + N#CCBr; broken C-C in N#CCC(O)CC(F)(F)F 333.3, Br-Br in bromine, BrBr 192.5; formed C-Br in OC(Br)CC(F)(F)F 279.8, C-Br in N#CCBr 242.7; ΔH 525.8 - 522.5 = 3.3 kJ/mol